# Computed conformers (isolated molecules, atoms numbered as in the SMILES, hydrogens last, machine-learned potential, ±0.1 kcal/mol)

## COC(COC(F)(F)F)(OC)C(C)C

conformer  shape                                                                                         relative energy (kcal/mol)
1          C1-O2-C3-C4 -175°; O2-C3-C4-O5 176°; C3-C4-O5-C6 -176°; C4-O5-C6-F7 62°; O2-C3-O10-C11 -60°   0.00
2          C1-O2-C3-C4 -59°; O2-C3-C4-O5 -171°; C3-C4-O5-C6 -179°; C4-O5-C6-F7 -180°; O2-C3-O10-C11 59°  0.08
3          C1-O2-C3-C4 179°; O2-C3-C4-O5 -48°; C3-C4-O5-C6 174°; C4-O5-C6-F7 -62°; O2-C3-O10-C11 57°     0.46
4          C1-O2-C3-C4 57°; O2-C3-C4-O5 171°; C3-C4-O5-C6 177°; C4-O5-C6-F7 -61°; O2-C3-O10-C11 -62°     2.31
5          C1-O2-C3-C4 -60°; O2-C3-C4-O5 76°; C3-C4-O5-C6 172°; C4-O5-C6-F7 -61°; O2-C3-O10-C11 53°      2.77

## COC(COC(F)(F)F)(OC)C(N)=O

conformer  shape                                                                                         relative energy (kcal/mol)
1          C1-O2-C3-C4 -169°; O2-C3-C4-O5 -173°; C3-C4-O5-C6 -174°; C4-O5-C6-F7 -60°; O2-C3-O10-C11 63°  0.00
2          C1-O2-C3-C4 -169°; O2-C3-C4-O5 -56°; C3-C4-O5-C6 169°; C4-O5-C6-F7 60°; O2-C3-O10-C11 53°     2.73
3          C1-O2-C3-C4 56°; O2-C3-C4-O5 52°; C3-C4-O5-C6 178°; C4-O5-C6-F7 61°; O2-C3-O10-C11 -166°      3.79
4          C1-O2-C3-C4 -171°; O2-C3-C4-O5 -60°; C3-C4-O5-C6 90°; C4-O5-C6-F7 23°; O2-C3-O10-C11 54°      4.35

## COC(COC(F)(F)F)(OC)C1CC1

conformer  shape                                                                                        relative energy (kcal/mol)
1          C1-O2-C3-C4 -176°; O2-C3-C4-O5 -172°; C3-C4-O5-C6 174°; C4-O5-C6-F7 -62°; O2-C3-O10-C11 62°  0.00
2          C1-O2-C3-C4 64°; O2-C3-C4-O5 -72°; C3-C4-O5-C6 179°; C4-O5-C6-F7 -62°; O2-C3-O10-C11 -60°    1.89
3          C1-O2-C3-C4 -173°; O2-C3-C4-O5 78°; C3-C4-O5-C6 -84°; C4-O5-C6-F7 -35°; O2-C3-O10-C11 56°    2.67
4          C1-O2-C3-C4 50°; O2-C3-C4-O5 55°; C3-C4-O5-C6 -177°; C4-O5-C6-F7 -179°; O2-C3-O10-C11 -48°   3.84

## COC(COC(F)(F)F)(OC)[S@@](C)=O

conformer  shape                                                                                         relative energy (kcal/mol)
1          C1-O2-C3-C4 -174°; O2-C3-C4-O5 -162°; C3-C4-O5-C6 169°; C4-O5-C6-F7 57°; O2-C3-O10-C11 60°    0.00
2          C1-O2-C3-C4 41°; O2-C3-C4-O5 171°; C3-C4-O5-C6 -179°; C4-O5-C6-F7 62°; O2-C3-O10-C11 -69°     2.30
3          C1-O2-C3-C4 -64°; O2-C3-C4-O5 78°; C3-C4-O5-C6 135°; C4-O5-C6-F7 59°; O2-C3-O10-C11 54°       2.60
4          C1-O2-C3-C4 177°; O2-C3-C4-O5 172°; C3-C4-O5-C6 -176°; C4-O5-C6-F7 -178°; O2-C3-O10-C11 -66°  2.64
5          C1-O2-C3-C4 169°; O2-C3-C4-O5 172°; C3-C4-O5-C6 -179°; C4-O5-C6-F7 180°; O2-C3-O10-C11 62°    3.01

## COC(COC(F)(F)F)(OC)SC

conformer  shape                                                                                          relative energy (kcal/mol)
1          C1-O2-C3-C4 51°; O2-C3-C4-O5 53°; C3-C4-O5-C6 176°; C4-O5-C6-F7 -179°; O2-C3-O10-C11 -54°      0.00
2          C1-O2-C3-C4 51°; O2-C3-C4-O5 54°; C3-C4-O5-C6 178°; C4-O5-C6-F7 -60°; O2-C3-O10-C11 -54°       0.28
3          C1-O2-C3-C4 -58°; O2-C3-C4-O5 77°; C3-C4-O5-C6 174°; C4-O5-C6-F7 59°; O2-C3-O10-C11 -50°       1.20
4          C1-O2-C3-C4 -175°; O2-C3-C4-O5 -65°; C3-C4-O5-C6 -179°; C4-O5-C6-F7 -179°; O2-C3-O10-C11 -59°  1.43
5          C1-O2-C3-C4 -144°; O2-C3-C4-O5 69°; C3-C4-O5-C6 176°; C4-O5-C6-F7 179°; O2-C3-O10-C11 -53°     2.28

## COC(COC(F)(F)F)(OC)c1cccs1

conformer  shape                                                                                       relative energy (kcal/mol)
1          C1-O2-C3-C4 -52°; O2-C3-C4-O5 -55°; C3-C4-O5-C6 -180°; C4-O5-C6-F7 -62°; O2-C3-O10-C11 58°  0.00
2          C1-O2-C3-C4 51°; O2-C3-C4-O5 52°; C3-C4-O5-C6 162°; C4-O5-C6-F7 177°; O2-C3-O10-C11 -58°    0.06
3          C1-O2-C3-C4 -60°; O2-C3-C4-O5 -175°; C3-C4-O5-C6 178°; C4-O5-C6-F7 60°; O2-C3-O10-C11 60°   1.54
4          C1-O2-C3-C4 -179°; O2-C3-C4-O5 -56°; C3-C4-O5-C6 173°; C4-O5-C6-F7 178°; O2-C3-O10-C11 55°  2.03